Acidities of C#CCC(=C)COC=C (computed, gas phase, 298.15 K, machine-learned potential, ±0.02 eV)

ion formed	atom	deprotonation enthalpy (eV)
[C-]#CCC(=C)COC=C	C	16.228